Isomers, calculated (isolated molecules, 298.15 K)

C7H10O2S (±0.2 kcal/mol)

| isomer | ΔH relative to the lowest isomer listed (kcal/mol) |
| --- | --- |
| CS/C=C\[C@@H](C=O)C(C)=O | 0.0 |
| CS/C=C/[C@@H](C=O)C(C)=O | 1.7 |

C8H7NO4 (±0.6 kcal/mol)

| isomer | ΔH relative to the lowest isomer listed (kcal/mol) |
| --- | --- |
| COC(=O)c1ccc(C(=O)O)cn1 | 7.3 |
| CC(=O)Oc1ccnc(C(=O)O)c1 | 2.8 |
| CC(=O)Oc1ccc(C(=O)O)nc1 | 4.1 |
| COC(=O)c1cccc(C(=O)O)n1 | 4.8 |
| CC(=O)Oc1ccc(C(=O)O)cn1 | 1.2 |
| COC(=O)c1ccc(C(=O)O)nc1 | 3.9 |
| CC(=O)Oc1cccc(C(=O)O)n1 | 0.0 |
| COC(=O)c1cc(C(=O)O)ccn1 | 7.9 |

C12H18N4O3 (±0.3 kcal/mol)

| isomer | ΔH relative to the lowest isomer listed (kcal/mol) |
| --- | --- |
| O=C(Nc1ccco1)N[C@@H]1N[C@@H](O)[C@@H]2CCNC[C@H]12 | 1.6 |
| O=C(Nc1ccco1)N[C@@H]1N[C@@H](O)[C@@H]2CCNC[C@@H]12 | 3.1 |
| O=C(Nc1ccco1)N[C@@H]1N[C@@H](O)[C@H]2CCNC[C@@H]12 | 2.5 |
| O=C(Nc1ccco1)N[C@@H]1N[C@H](O)[C@@H]2CCNC[C@@H]12 | 0.0 |

C7H8N2O3 (±0.5 kcal/mol)

| isomer | ΔH relative to the lowest isomer listed (kcal/mol) |
| --- | --- |
| C=C[C@@H](OC(=O)CC#N)C(N)=O | 0.0 |
| O=C(NO)NOc1ccccc1 | 60.1 |
| N#CC/C=N\OC(=O)C[C@@H]1CO1 | 67.7 |
| COc1ccc(OC(C)=O)nn1 | 20.1 |

C7H13F3O2Si (±0.2 kcal/mol)

| isomer | ΔH relative to the lowest isomer listed (kcal/mol) |
| --- | --- |
| C[Si](C)(C)/C=C\OCOC(F)(F)F | 0.7 |
| C[Si](C)(C)/C=C/OCOC(F)(F)F | 0.0 |

C18H30N2O4 (±0.3 kcal/mol)

| isomer | ΔH relative to the lowest isomer listed (kcal/mol) |
| --- | --- |
| ON[C@@H]1CCC[C@@]2(O)CCCCCC[C@H]2[C@@H](OCc2cocn2)C1 | 0.0 |
| ON[C@@H]1CCC[C@@]2(O)CCCCCC[C@@H]2[C@H](OCc2cocn2)C1 | 4.1 |
| ON[C@@H]1CCC[C@@]2(O)CCCCCC[C@H]2[C@H](OCc2cocn2)C1 | 0.8 |
| ON[C@@H]1CCC[C@@]2(O)CCCCCC[C@@H]2[C@@H](OCc2cocn2)C1 | 0.0 |